Calculated conformers (gas phase, atoms numbered as in the SMILES, hydrogens last, from a machine-learned potential, ±0.4 kJ/mol)

O=C(O)CC[C@@H](F)c1cccs1:

| conformer | shape | ΔE (kJ/mol) |
| --- | --- | --- |
| 1 | O1-C2-O3-H13 0°; O1-C2-C4-C5 4°; C2-C4-C5-C6 69°; C4-C5-C6-F7 57°; C5-C6-C8-C9 123° | 0.00 |
| 2 | O1-C2-O3-H13 0°; O1-C2-C4-C5 -2°; C2-C4-C5-C6 -65°; C4-C5-C6-F7 -175°; C5-C6-C8-C9 116° | 0.23 |
| 3 | O1-C2-O3-H13 0°; O1-C2-C4-C5 -5°; C2-C4-C5-C6 178°; C4-C5-C6-F7 58°; C5-C6-C8-C9 127° | 3.84 |
| 4 | O1-C2-O3-H13 0°; O1-C2-C4-C5 7°; C2-C4-C5-C6 -180°; C4-C5-C6-F7 -62°; C5-C6-C8-C9 73° | 5.83 |
| 5 | O1-C2-O3-H13 3°; O1-C2-C4-C5 -134°; C2-C4-C5-C6 69°; C4-C5-C6-F7 167°; C5-C6-C8-C9 105° | 7.92 |

N#Cc1ccc(CC(=O)SCC=O)cc1:

| conformer | shape | ΔE (kJ/mol) |
| --- | --- | --- |
| 1 | C5-C6-C7-C8 -68°; C6-C7-C8-O9 81°; C7-C8-S10-C11 176°; C8-S10-C11-C12 -61°; S10-C11-C12-O13 168° | 0.00 |
| 2 | C5-C6-C7-C8 44°; C6-C7-C8-O9 -104°; C7-C8-S10-C11 -172°; C8-S10-C11-C12 67°; S10-C11-C12-O13 5° | 0.08 |
| 3 | C5-C6-C7-C8 108°; C6-C7-C8-O9 83°; C7-C8-S10-C11 175°; C8-S10-C11-C12 63°; S10-C11-C12-O13 -169° | 0.59 |
| 4 | C5-C6-C7-C8 89°; C6-C7-C8-O9 -21°; C7-C8-S10-C11 177°; C8-S10-C11-C12 91°; S10-C11-C12-O13 125° | 2.39 |
| 5 | C5-C6-C7-C8 103°; C6-C7-C8-O9 81°; C7-C8-S10-C11 176°; C8-S10-C11-C12 -178°; S10-C11-C12-O13 0° | 3.74 |